**Conformers (computed, gas phase, atoms numbered as in the SMILES, hydrogens last, machine-learned potential, ±0.4 kJ/mol)**

**CO[C@H]1CCO[C@@]1(NCC#N)C(=O)CC(F)(F)F**

conformer: shape, ΔE (kJ/mol)
1: C1-O2-C3-C4 84°; O6-C7-N8-C9 38°; C7-N8-C9-C10 -84°; O6-C7-C12-O13 -154°; C7-C12-C14-C15 173°, 0.0
2: C1-O2-C3-C4 84°; O6-C7-N8-C9 56°; C7-N8-C9-C10 -173°; O6-C7-C12-O13 -157°; C7-C12-C14-C15 175°, 3.4
3: C1-O2-C3-C4 141°; O6-C7-N8-C9 55°; C7-N8-C9-C10 -176°; O6-C7-C12-O13 -159°; C7-C12-C14-C15 170°, 5.3
4: C1-O2-C3-C4 90°; O6-C7-N8-C9 -164°; C7-N8-C9-C10 78°; O6-C7-C12-O13 -172°; C7-C12-C14-C15 179°, 14.7
5: C1-O2-C3-C4 157°; O6-C7-N8-C9 45°; C7-N8-C9-C10 -80°; O6-C7-C12-O13 -139°; C7-C12-C14-C15 -116°, 15.5

**CO[C@H]1CCO[C@H]1S[C@@H]1S[C@H]2CC[C@@H](C#N)N[C@H]12**

1: C1-O2-C3-C4 174°; O6-C7-S8-C9 -63°; C7-S8-C9-S10 -72°; S10 on C11 equatorial; C15 on C14 axial; C9 on C18 equatorial, 0.0
2: C1-O2-C3-C4 172°; O6-C7-S8-C9 -65°; C7-S8-C9-S10 -171°; S10 on C11 equatorial; C15 on C14 axial; C9 on C18 equatorial, 0.2
3: C1-O2-C3-C4 68°; O6-C7-S8-C9 165°; C7-S8-C9-S10 157°; S10 on C11 equatorial; C15 on C14 axial; C9 on C18 equatorial, 12.9
4: C1-O2-C3-C4 166°; O6-C7-S8-C9 55°; C7-S8-C9-S10 -146°; S10 on C11 equatorial; C15 on C14 axial; C9 on C18 equatorial; hydrogen bond N17-H···O2 2.14 Å, 16.3
5: C1-O2-C3-C4 66°; O6-C7-S8-C9 46°; C7-S8-C9-S10 -159°; hydrogen bond N17-H···O2 2.03 Å, 29.8

**CO[C@H]1CCO[C@@H]1S[C@H]1S[C@@H]2CC[C@H](C#N)N[C@@H]12**

1: C1-O2-C3-C4 81°; O6-C7-S8-C9 59°; C7-S8-C9-S10 72°; S10 on C11 equatorial; C15 on C14 axial; C9 on C18 equatorial, 0.0
2: C1-O2-C3-C4 -60°; O6-C7-S8-C9 63°; C7-S8-C9-S10 170°; S10 on C11 equatorial; C15 on C14 axial; C9 on C18 equatorial, 2.3
3: C1-O2-C3-C4 -61°; O6-C7-S8-C9 58°; C7-S8-C9-S10 71°; S10 on C11 equatorial; C15 on C14 axial; C9 on C18 equatorial, 2.7
4: C1-O2-C3-C4 73°; O6-C7-S8-C9 152°; C7-S8-C9-S10 178°; S10 on C11 equatorial; C15 on C14 axial; C9 on C18 equatorial, 13.0
5: C1-O2-C3-C4 82°; O6-C7-S8-C9 -59°; C7-S8-C9-S10 86°; S10 on C11 equatorial; C15 on C14 axial; C9 on C18 equatorial, 13.5

**CO[C@H]1CCO[C@H]2OC[C@]21SC(F)(F)F**

1: C1-O2-C3-C4 86°; C9-C10-S11-C12 -171°; C10-S11-C12-F13 43°, 0.0
2: C1-O2-C3-C4 86°; C9-C10-S11-C12 68°; C10-S11-C12-F13 84°, 1.4
3: C1-O2-C3-C4 79°; C9-C10-S11-C12 -76°; C10-S11-C12-F13 -73°, 2.9
4: C1-O2-C3-C4 80°; C9-C10-S11-C12 66°; C10-S11-C12-F13 -52°, 5.2
5: C1-O2-C3-C4 85°; C9-C10-S11-C12 29°; C10-S11-C12-F13 162°, 8.9

**CO[C@H]1CCO[C@H]2OC[C@@]21SC(F)(F)F**

1: C1-O2-C3-C4 169°; C9-C10-S11-C12 -78°; C10-S11-C12-F13 -83°; O2 on C3 equatorial; O8 on C7 equatorial; C9 on C10 equatorial; S11 on C10 axial, 0.0
2: C1-O2-C3-C4 72°; C9-C10-S11-C12 -80°; C10-S11-C12-F13 147°; O2 on C3 equatorial; O8 on C7 equatorial; C9 on C10 equatorial; S11 on C10 axial, 5.0
3: C1-O2-C3-C4 176°; C9-C10-S11-C12 45°; C10-S11-C12-F13 -178°; O2 on C3 equatorial; O8 on C7 equatorial; C9 on C10 equatorial; S11 on C10 axial, 8.0
4: C1-O2-C3-C4 70°; C9-C10-S11-C12 46°; C10-S11-C12-F13 63°; O2 on C3 equatorial; O8 on C7 equatorial; C9 on C10 equatorial; S11 on C10 axial, 15.9

**CO[C@H]1CCO[C@@H]2OC[C@@]21SC(F)(F)F**

1: C1-O2-C3-C4 162°; C9-C10-S11-C12 68°; C10-S11-C12-F13 73°, 0.0
2: C1-O2-C3-C4 70°; C9-C10-S11-C12 73°; C10-S11-C12-F13 71°, 3.8
3: C1-O2-C3-C4 161°; C9-C10-S11-C12 161°; C10-S11-C12-F13 74°, 7.2
4: C1-O2-C3-C4 74°; C9-C10-S11-C12 -61°; C10-S11-C12-F13 24°, 7.5
5: C1-O2-C3-C4 67°; C9-C10-S11-C12 162°; C10-S11-C12-F13 -48°, 12.1